Dissociation curves, computed (isolated molecules, molecules kept rigid in the shapes that they have in contact, zero with the same shapes far apart, ±0.1 kcal/mol)

ON1CCCO1 and FC(F)F, N···C

distance (Å): energy (kcal/mol)
2.74: -1.8
2.94: -5.2
3.14: -6.0
3.34: -5.6
3.54: -4.9
3.84: -3.7
4.14: -2.8
4.64: -1.7
5.14: -1.1
6.14: -0.5
7.14: -0.3
9.14: -0.1

CO and FC(F)F, O···C

2.64: -1.3
2.84: -3.7
3.04: -4.2
3.24: -3.9
3.44: -3.4
3.74: -2.6
4.04: -2.0
4.54: -1.3
5.04: -0.8
6.04: -0.4
7.04: -0.3
9.04: -0.1

OB(O)CCF and FC(F)F, B···F

2.52: -3.1
2.72: -5.0
2.92: -5.5
3.12: -5.2
3.32: -4.7
3.62: -3.7
3.92: -2.9
4.42: -1.9
4.92: -1.3
5.92: -0.6
6.92: -0.3
8.92: -0.1

OC[C@@H]([SiH3])CBr and CBr, H···Br

2.20: -2.2
2.40: -4.3
2.60: -4.8
2.80: -4.6
3.00: -4.0
3.30: -3.1
3.60: -2.3
4.10: -1.4
4.60: -0.9
5.60: -0.4
6.60: -0.2
8.60: -0.1